# Bond dissociation enthalpies of C=COCC(=C)C1CC1 (calculated, gas phase, 298.15 K, from a machine-learned potential, ±0.5 kcal/mol)

| bond | radicals formed | bond dissociation enthalpy (kcal/mol) |
| --- | --- | --- |
| C-O | C=C[O] + [CH2]C(=C)C1CC1 | 52.6 |
| C-H | C=CO[CH]C(=C)C1CC1 + hydrogen atom ([H]) | 84.8 |
| C-C | [CH2]OC=C + C=[C]C1CC1 | 95.7 |
| C-H | C=COCC(=C)[C]1CC1 + hydrogen atom ([H]) | 96.2 |
| C-O | vinyl radical ([CH]=C) + C=C(C[O])C1CC1 | 100.8 |
| C-H | C=COCC(=C)C1[CH]C1 + hydrogen atom ([H]) | 108.9 |
| C-C | C=[C]COC=C + [CH]1CC1 | 109.6 |
| C-H | C=[C]OCC(=C)C1CC1 + hydrogen atom ([H]) | 110.3 |
| C-H | [CH]=C(COC=C)C1CC1 + hydrogen atom ([H]) | 112.3 |
| C-H | [CH]=COCC(=C)C1CC1 + hydrogen atom ([H]) | 112.9 |